Computed bonds broken and formed (isolated molecules, 298.15 K, bond dissociation enthalpies in kJ/mol, ±2 kJ/mol)

COCC1OC1C#N + O (water) → COCO + N#CC1CO1 (cyanooxirane): ΔH 39.1 kJ/mol
  broken: C-C in COCC1OC1C#N 389.9, O-H in O (water) 496.4
  formed: C-O in COCO 408.7, C-H in N#CC1CO1 (cyanooxirane) 438.5

COCC1OC1OC + CCl (chloromethane) → C (methane) + COCC1OC1OCCl: ΔH -27.0 kJ/mol
  broken: H-C in COCC1OC1OC 410.4, C-Cl in CCl (chloromethane) 349.7
  formed: H-C in C (methane) 438.0, C-Cl in COCC1OC1OCCl 349.1